Calculated tautomers (isolated molecules, 298.15 K, ±0.017 eV)

tautomer A	tautomer B	ΔH (A to B) (eV)	ΔG (A to B) (eV)
C=CCOC=CC(C)=O	C=CCOC=CC(=C)O	0.520	0.549
NCNC(=O)CCl	NCNC(O)=CCl	1.003	1.042
NCNC(=O)CCl	NCN=C(O)CCl	0.599	0.620
CCc1ccc(O)cc1	CCC1=CCC(=O)C=C1	0.744	0.722
CC(=O)C1CCOC1	CC(O)=C1CCOC1	0.417	0.426
CC(=O)C1CCOC1	C=C(O)C1CCOC1	0.486	0.517
CC(=O)CC1CCC1=O	CC(=O)CC1CC=C1O	0.491	0.518
CC(=O)CC1CCC1=O	CC(O)=CC1CC=C1O	1.075	1.109
CC(=O)CC1CCC1=O	CC(O)=CC1=C(O)CC1	0.788	0.807
CC(=O)CC1CCC1=O	CC(O)=CC1CCC1=O	0.348	0.378
C#Cc1cncc(O)c1	C#CC1=CN=CC(=O)C1	0.866	0.831
O=C1C(S)CCC1Cl	OC1=C(Cl)CCC1S	0.288	0.273
O=C1C(S)CCC1Cl	OC1C(=S)CCC1Cl	0.366	0.371
O=C1C(S)CCC1Cl	OC1C(S)=CCC1Cl	0.354	0.364
O=C1C(S)CCC1Cl	OC1=C(S)CCC1Cl	0.194	0.180
CC(C)c1nc(F)cs1	CC(C)=C1NC(F)=CS1	1.030	0.974